Calculated conformers (gas phase, atoms numbered as in the SMILES, hydrogens last, ±0.4 kJ/mol)

O=C(O)CSC(=O)CF:

conformer: shape, ΔE (kJ/mol)
- 1: O1-C2-O3-H10 1°; O1-C2-C4-S5 -16°; C2-C4-S5-C6 -68°; C4-S5-C6-O7 -1°; S5-C6-C8-F9 4°, 0.0
- 2: O1-C2-O3-H10 -178°; O1-C2-C4-S5 104°; C2-C4-S5-C6 83°; C4-S5-C6-O7 -4°; S5-C6-C8-F9 -2°; hydrogen bond O3-H···O7 1.84 Å, 3.0
- 3: O1-C2-O3-H10 0°; O1-C2-C4-S5 1°; C2-C4-S5-C6 178°; C4-S5-C6-O7 0°; S5-C6-C8-F9 0°, 5.3
- 4: O1-C2-O3-H10 -1°; O1-C2-C4-S5 125°; C2-C4-S5-C6 -172°; C4-S5-C6-O7 -2°; S5-C6-C8-F9 1°, 8.2
- 5: O1-C2-O3-H10 -179°; O1-C2-C4-S5 107°; C2-C4-S5-C6 84°; C4-S5-C6-O7 -10°; S5-C6-C8-F9 163°; hydrogen bond O3-H···O7 1.84 Å, 12.2

C[C@H](C=O)Oc1c[nH]cn1:

- 1: C1-C2-C3-O4 68°; C1-C2-O5-C6 -170°; C2-O5-C6-C7 171°, 0.0
- 2: C1-C2-C3-O4 38°; C1-C2-O5-C6 -77°; C2-O5-C6-C7 169°, 3.2
- 3: C1-C2-C3-O4 -124°; C1-C2-O5-C6 -80°; C2-O5-C6-C7 179°, 11.0
- 4: C1-C2-C3-O4 47°; C1-C2-O5-C6 -80°; C2-O5-C6-C7 0°, 12.9
- 5: C1-C2-C3-O4 -159°; C1-C2-O5-C6 73°; C2-O5-C6-C7 175°, 16.2

CC(=O)CC#CCC1CC1:

- 1: C1-C2-C4-C5 38°; C6-C7-C8-C9 35°, 0.0
- 2: C1-C2-C4-C5 39°; C6-C7-C8-C9 36°, 0.8
- 3: C1-C2-C4-C5 38°; C6-C7-C8-C9 35°, 0.9
- 4: C1-C2-C4-C5 -46°; C6-C7-C8-C9 -37°, 1.4
- 5: C1-C2-C4-C5 -179°; C6-C7-C8-C9 38°, 2.8